**Computed conformers of O=C(O)CCOCOCO (isolated molecules, atoms numbered as in the SMILES, hydrogens last, ±0.4 kJ/mol)**

| conformer | shape | relative energy (kJ/mol) |
| --- | --- | --- |
| 1 | O1-C2-O3-H11 0°; O1-C2-C4-C5 16°; C2-C4-C5-O6 68°; C4-C5-O6-C7 -167°; C5-O6-C7-O8 62°; hydrogen bond O10-H···O1 1.98 Å | 0.00 |
| 2 | O1-C2-O3-H11 0°; O1-C2-C4-C5 31°; C2-C4-C5-O6 68°; C4-C5-O6-C7 -168°; C5-O6-C7-O8 -68°; hydrogen bond O10-H···O6 2.22 Å | 4.35 |
| 3 | O1-C2-O3-H11 -1°; O1-C2-C4-C5 -21°; C2-C4-C5-O6 -68°; C4-C5-O6-C7 -180°; C5-O6-C7-O8 -64° | 7.65 |
| 4 | O1-C2-O3-H11 2°; O1-C2-C4-C5 -103°; C2-C4-C5-O6 -79°; C4-C5-O6-C7 176°; C5-O6-C7-O8 -70°; hydrogen bond O10-H···O6 2.27 Å | 7.89 |
| 5 | O1-C2-O3-H11 0°; O1-C2-C4-C5 28°; C2-C4-C5-O6 69°; C4-C5-O6-C7 -171°; C5-O6-C7-O8 -66° | 12.32 |